**Conformers of Nc1c(NO)cn([C@@H](N)CO)c1/C(Cl)=C/O, computed (gas phase, atoms numbered as in the SMILES, hydrogens last, from a machine-learned potential, ±0.004 eV)**

conformer: shape | ΔE (eV)
- 1: H17-N1-C2-C3 -30°; C2-C3-N4-O5 -94°; C3-N4-O5-H20 119°; C6-N7-C8-N9 106°; N7-C8-N9-H23 -58° | 0.000
- 2: H17-N1-C2-C3 56°; C2-C3-N4-O5 169°; C3-N4-O5-H20 125°; C6-N7-C8-N9 -70°; N7-C8-N9-H23 -63° | 0.020
- 3: H17-N1-C2-C3 53°; C2-C3-N4-O5 166°; C3-N4-O5-H20 123°; C6-N7-C8-N9 -62°; N7-C8-N9-H23 176° | 0.020
- 4: H17-N1-C2-C3 -22°; C2-C3-N4-O5 -77°; C3-N4-O5-H20 -41°; C6-N7-C8-N9 -76°; N7-C8-N9-H23 51°; hydrogen bond O11-H···N9 2.23 Å | 0.030
- 5: H17-N1-C2-C3 22°; C2-C3-N4-O5 78°; C3-N4-O5-H20 41°; C6-N7-C8-N9 102°; N7-C8-N9-H23 -63° | 0.081